## Calculated enthalpies of homolysis (gas phase, 298.15 K, machine-learned potential, ±0.5 kcal/mol)

### CC(=O)NC1CCC(N)CC1

bond	radicals formed	enthalpy of homolysis (kcal/mol)
C-C	[CH3] + NC1CCC(N[C]=O)CC1	88.0
C-N	C[C]=O + [NH]C1CCC(N)CC1	97.1
C-N	CC([NH])=O + NC1CC[CH]CC1	96.6
C-N	CC(=O)NC1CC[CH]CC1 + [NH2]	86.7
C-H	[CH2]C(=O)NC1CCC(N)CC1 + [H]	98.5
N-H	CC(=O)[N]C1CCC(N)CC1 + [H]	107.1
C-H	CC(=O)N[C]1CCC(N)CC1 + [H]	95.4
C-H	CC(=O)NC1[CH]CC(N)CC1 + [H]	100.3
C-H	CC(=O)NC1C[CH]C(N)CC1 + [H]	99.5
C-H	CC(=O)NC1CC[C](N)CC1 + [H]	91.2
N-H	CC(=O)NC1CCC([NH])CC1 + [H]	100.6

### CC(=O)NC1CCC(S)CC1

bond	radicals formed	enthalpy of homolysis (kcal/mol)
C-C	[CH3] + O=[C]NC1CCC(S)CC1	88.2
C-N	C[C]=O + [NH]C1CCC(S)CC1	96.9
C-N	CC([NH])=O + SC1CC[CH]CC1	96.4
C-S	CC(=O)NC1CC[CH]CC1 + [SH]	74.9
C-H	[CH2]C(=O)NC1CCC(S)CC1 + [H]	98.4
N-H	CC(=O)[N]C1CCC(S)CC1 + [H]	107.2
C-H	CC(=O)N[C]1CCC(S)CC1 + [H]	95.2
C-H	CC(=O)NC1[CH]CC(S)CC1 + [H]	99.5
C-H	CC(=O)NC1C[CH]C(S)CC1 + [H]	99.2
C-H	CC(=O)NC1CC[C](S)CC1 + [H]	93.3
S-H	CC(=O)NC1CCC([S])CC1 + [H]	87.6